**Computed reaction thermochemistry (isolated molecules, 298.15 K, ±0.6 kcal/mol)**

reaction                                                                        type                                        heat of reaction (kcal/mol)  ΔG (kcal/mol)
CC(=O)CC(S)N=O + chlorine (ClCl) ⇌ CC(=O)CC(S)(Cl)N=O + hydrogen chloride (Cl)  chlorination of a saturated carbon          -26.2                        -24.8
CC(=O)CC(S)N=O + water (O) ⇌ CC(O)(O)CC(S)N=O                                   hydration of the carbonyl group             -6.1                         6.3
O=CCC#CCF + methanol (CO) ⇌ COC(O)CC#CCF                                        addition of methanol to the carbonyl group  -14.0                        -0.8
O=CCC#CCF + methane (C) ⇌ CC#CCF + acetaldehyde (CC=O)                          exchange of groups with methane             -0.2                         -2.4